Computed conformers of COCC(=O)N(C)CC(N)=O (gas phase, atoms numbered as in the SMILES, hydrogens last, machine-learned potential, ±0.4 kJ/mol)

conformer,shape,relative energy (kJ/mol)
1,C1-O2-C3-C4 66°; O2-C3-C4-O5 -130°; C3-C4-N6-C7 15°; C4-N6-C8-C9 -87°; N6-C8-C9-N10 76°; hydrogen bond N10-H···O5 2.04 Å,0.00
2,C1-O2-C3-C4 63°; O2-C3-C4-O5 -116°; C3-C4-N6-C7 -4°; C4-N6-C8-C9 86°; N6-C8-C9-N10 -73°; hydrogen bond N10-H···O5 2.05 Å,1.63
3,C1-O2-C3-C4 -179°; O2-C3-C4-O5 129°; C3-C4-N6-C7 -12°; C4-N6-C8-C9 88°; N6-C8-C9-N10 -75°; hydrogen bond N10-H···O5 2.04 Å,3.64
4,C1-O2-C3-C4 -174°; O2-C3-C4-O5 110°; C3-C4-N6-C7 9°; C4-N6-C8-C9 -87°; N6-C8-C9-N10 76°; hydrogen bond N10-H···O5 2.06 Å,5.97